Conformers of C[P@](CNCCl)N(NCC1CCCC1)c1cc2cncnc2cn1, calculated (isolated molecules, atoms numbered as in the SMILES, hydrogens last, from a machine-learned potential, ±0.1 kcal/mol):

conformer: shape, relative energy (kcal/mol)
1: C1-P2-C3-N4 -172°; P2-C3-N4-C5 172°; C3-N4-C5-Cl6 63°; C1-P2-N7-N8 58°; P2-N7-N8-C9 -137°, 0.00
2: C1-P2-C3-N4 -161°; P2-C3-N4-C5 -175°; C3-N4-C5-Cl6 -63°; C1-P2-N7-N8 -132°; P2-N7-N8-C9 74°, 0.61
3: C1-P2-C3-N4 74°; P2-C3-N4-C5 -167°; C3-N4-C5-Cl6 -61°; C1-P2-N7-N8 49°; P2-N7-N8-C9 117°, 0.64
4: C1-P2-C3-N4 -172°; P2-C3-N4-C5 95°; C3-N4-C5-Cl6 65°; C1-P2-N7-N8 -120°; P2-N7-N8-C9 -112°, 4.57
5: C1-P2-C3-N4 77°; P2-C3-N4-C5 -175°; C3-N4-C5-Cl6 178°; C1-P2-N7-N8 50°; P2-N7-N8-C9 -119°, 5.01